Bond dissociation enthalpies (calculated, gas phase, 298.15 K, machine-learned potential, ±0.02 eV)

NC(=O)CNc1cccc(Br)c1

| bond | radicals formed | bond dissociation enthalpy (eV) |
| --- | --- | --- |
| C-H | NC(=O)CNc1cc[c]c(Br)c1 + hydrogen atom, [H] | 4.993 |
| C-H | NC(=O)CNc1[c]c(Br)ccc1 + hydrogen atom, [H] | 4.963 |
| N-H | [NH]C(=O)CNc1cccc(Br)c1 + hydrogen atom, [H] | 4.949 |
| C-H | NC(=O)CNc1[c]ccc(Br)c1 + hydrogen atom, [H] | 4.941 |
| C-H | NC(=O)CNc1c[c]cc(Br)c1 + hydrogen atom, [H] | 4.890 |
| C-N | amino radical, [NH2] + O=[C]CNc1cccc(Br)c1 | 4.409 |
| C-N | [NH]CC(N)=O + Brc1c[c]ccc1 | 4.348 |
| N-H | NC(=O)C[N]c1cccc(Br)c1 + hydrogen atom, [H] | 3.830 |
| C-Br | NC(=O)CNc1c[c]ccc1 + bromine atom, [Br] | 3.561 |
| C-H | NC(=O)[CH]Nc1cccc(Br)c1 + hydrogen atom, [H] | 3.522 |
| C-C | N[C]=O + [CH2]Nc1cccc(Br)c1 | 3.467 |
| C-N | [CH2]C(N)=O + [NH]c1cccc(Br)c1 | 3.131 |

NC(=O)CNc1cccc(C(N)=O)c1

| bond | radicals formed | bond dissociation enthalpy (eV) |
| --- | --- | --- |
| N-H | [NH]C(=O)CNc1cccc(C(N)=O)c1 + hydrogen atom, [H] | 4.957 |
| C-H | NC(=O)CNc1[c]ccc(C(N)=O)c1 + hydrogen atom, [H] | 4.920 |
| C-H | NC(=O)CNc1c[c]cc(C(N)=O)c1 + hydrogen atom, [H] | 4.895 |
| C-H | NC(=O)CNc1cc[c]c(C(N)=O)c1 + hydrogen atom, [H] | 4.855 |
| N-H | [NH]C(=O)c1cccc(NCC(N)=O)c1 + hydrogen atom, [H] | 4.802 |
| C-H | NC(=O)CNc1[c]c(C(N)=O)ccc1 + hydrogen atom, [H] | 4.778 |
| C-C | NC(=O)CNc1c[c]ccc1 + N[C]=O | 4.379 |
| C-N | [NH]CC(N)=O + NC(=O)c1c[c]ccc1 | 4.375 |
| C-N | amino radical, [NH2] + NC(=O)c1cccc(NC[C]=O)c1 | 4.373 |
| C-N | NC(=O)CNc1cccc([C]=O)c1 + amino radical, [NH2] | 4.272 |
| N-H | NC(=O)C[N]c1cccc(C(N)=O)c1 + hydrogen atom, [H] | 3.833 |
| C-H | NC(=O)[CH]Nc1cccc(C(N)=O)c1 + hydrogen atom, [H] | 3.782 |
| C-C | N[C]=O + [CH2]Nc1cccc(C(N)=O)c1 | 3.469 |
| C-N | [CH2]C(N)=O + [NH]c1cccc(C(N)=O)c1 | 3.133 |

NC(=O)CNc1cccc(Cc2ccccc2)c1

| bond | radicals formed | bond dissociation enthalpy (eV) |
| --- | --- | --- |
| N-H | [NH]C(=O)CNc1cccc(Cc2ccccc2)c1 + hydrogen atom, [H] | 4.934 |
| C-H | NC(=O)CNc1cc[c]c(Cc2ccccc2)c1 + hydrogen atom, [H] | 4.932 |
| C-H | NC(=O)CNc1[c]ccc(Cc2ccccc2)c1 + hydrogen atom, [H] | 4.917 |
| C-H | NC(=O)CNc1cccc(Cc2cc[c]cc2)c1 + hydrogen atom, [H] | 4.888 |
| C-H | NC(=O)CNc1cccc(Cc2[c]cccc2)c1 + hydrogen atom, [H] | 4.886 |
| C-H | NC(=O)CNc1c[c]cc(Cc2ccccc2)c1 + hydrogen atom, [H] | 4.875 |
| C-H | NC(=O)CNc1cccc(Cc2c[c]ccc2)c1 + hydrogen atom, [H] | 4.873 |
| C-H | NC(=O)CNc1[c]c(Cc2ccccc2)ccc1 + hydrogen atom, [H] | 4.856 |
| C-N | amino radical, [NH2] + O=[C]CNc1cccc(Cc2ccccc2)c1 | 4.400 |
| C-N | [NH]CC(N)=O + [c]1cccc(Cc2ccccc2)c1 | 4.391 |
| C-C | NC(=O)CNc1c[c]ccc1 + benzyl radical, [CH2]c1ccccc1 | 3.981 |
| C-C | [CH2]c1cccc(NCC(N)=O)c1 + phenyl radical, [c]1ccccc1 | 3.972 |
| N-H | NC(=O)C[N]c1cccc(Cc2ccccc2)c1 + hydrogen atom, [H] | 3.909 |
| C-H | NC(=O)CNc1cccc([CH]c2ccccc2)c1 + hydrogen atom, [H] | 3.652 |
| C-H | NC(=O)[CH]Nc1cccc(Cc2ccccc2)c1 + hydrogen atom, [H] | 3.551 |
| C-C | N[C]=O + [CH2]Nc1cccc(Cc2ccccc2)c1 | 3.517 |
| C-N | [CH2]C(N)=O + [NH]c1cccc(Cc2ccccc2)c1 | 3.141 |

NC(=O)CNc1cccc(O)c1

| bond | radicals formed | bond dissociation enthalpy (eV) |
| --- | --- | --- |
| N-H | [NH]C(=O)CNc1cccc(O)c1 + hydrogen atom, [H] | 4.990 |
| C-H | NC(=O)CNc1cc[c]c(O)c1 + hydrogen atom, [H] | 4.965 |
| C-H | NC(=O)CNc1[c]ccc(O)c1 + hydrogen atom, [H] | 4.954 |
| C-H | NC(=O)CNc1[c]c(O)ccc1 + hydrogen atom, [H] | 4.947 |
| C-H | NC(=O)CNc1c[c]cc(O)c1 + hydrogen atom, [H] | 4.887 |
| C-O | NC(=O)CNc1c[c]ccc1 + hydroxyl radical, [OH] | 4.850 |
| C-N | amino radical, [NH2] + O=[C]CNc1cccc(O)c1 | 4.415 |
| C-N | [NH]CC(N)=O + Oc1c[c]ccc1 | 4.361 |
| O-H | NC(=O)CNc1cccc([O])c1 + hydrogen atom, [H] | 3.810 |
| N-H | NC(=O)C[N]c1cccc(O)c1 + hydrogen atom, [H] | 3.797 |
| C-H | NC(=O)[CH]Nc1cccc(O)c1 + hydrogen atom, [H] | 3.740 |
| C-C | N[C]=O + [CH2]Nc1cccc(O)c1 | 3.475 |
| C-N | [CH2]C(N)=O + [NH]c1cccc(O)c1 | 3.108 |